# Bond dissociation enthalpies, computed (isolated molecules, 298.15 K, ±0.02 eV)

## ON=CC1(S)CC1

{"bond": "C-H", "radicals_formed": "ON=CC1(S)[CH]C1 + [H]", "bond_dissociation_enthalpy_ev": 4.748}
{"bond": "C-H", "radicals_formed": "ON=[C]C1(S)CC1 + [H]", "bond_dissociation_enthalpy_ev": 4.561}
{"bond": "C-C", "radicals_formed": "[CH]=NO + S[C]1CC1", "bond_dissociation_enthalpy_ev": 4.296}
{"bond": "O-H", "radicals_formed": "[O]N=CC1(S)CC1 + [H]", "bond_dissociation_enthalpy_ev": 3.672}
{"bond": "S-H", "radicals_formed": "ON=CC1([S])CC1 + [H]", "bond_dissociation_enthalpy_ev": 3.623}
{"bond": "C-S", "radicals_formed": "ON=C[C]1CC1 + [SH]", "bond_dissociation_enthalpy_ev": 3.092}
{"bond": "N-O", "radicals_formed": "[OH] + [N]=CC1(S)CC1", "bond_dissociation_enthalpy_ev": 2.690}

## CC(=O)OC1C=C1

{"bond": "C-H", "radicals_formed": "CC(=O)OC1[C]=C1 + [H]", "bond_dissociation_enthalpy_ev": 4.731}
{"bond": "C-H", "radicals_formed": "CC(=O)O[C]1C=C1 + [H]", "bond_dissociation_enthalpy_ev": 4.492}
{"bond": "C-H", "radicals_formed": "[CH2]C(=O)OC1C=C1 + [H]", "bond_dissociation_enthalpy_ev": 4.271}
{"bond": "C-C", "radicals_formed": "[CH3] + O=[C]OC1C=C1", "bond_dissociation_enthalpy_ev": 4.042}
{"bond": "C-O", "radicals_formed": "CC([O])=O + [CH]1C=C1", "bond_dissociation_enthalpy_ev": 4.038}
{"bond": "C-O", "radicals_formed": "C[C]=O + [O]C1C=C1", "bond_dissociation_enthalpy_ev": 3.858}

## OCC1CCCC(F)O1

{"bond": "C-F", "radicals_formed": "OCC1CCC[CH]O1 + [F]", "bond_dissociation_enthalpy_ev": 5.132}
{"bond": "O-H", "radicals_formed": "[O]CC1CCCC(F)O1 + [H]", "bond_dissociation_enthalpy_ev": 4.618}
{"bond": "C-H", "radicals_formed": "OCC1CC[CH]C(F)O1 + [H]", "bond_dissociation_enthalpy_ev": 4.371}
{"bond": "C-H", "radicals_formed": "OCC1[CH]CCC(F)O1 + [H]", "bond_dissociation_enthalpy_ev": 4.365}
{"bond": "C-H", "radicals_formed": "OCC1C[CH]CC(F)O1 + [H]", "bond_dissociation_enthalpy_ev": 4.322}
{"bond": "C-H", "radicals_formed": "OCC1CCC[C](F)O1 + [H]", "bond_dissociation_enthalpy_ev": 4.284}
{"bond": "C-H", "radicals_formed": "OC[C]1CCCC(F)O1 + [H]", "bond_dissociation_enthalpy_ev": 4.252}
{"bond": "C-H", "radicals_formed": "O[CH]C1CCCC(F)O1 + [H]", "bond_dissociation_enthalpy_ev": 4.228}
{"bond": "C-O", "radicals_formed": "[OH] + [CH2]C1CCCC(F)O1", "bond_dissociation_enthalpy_ev": 4.176}
{"bond": "C-C", "radicals_formed": "[CH2]O + FC1CCC[CH]O1", "bond_dissociation_enthalpy_ev": 3.804}

## CC(F)CC(C)(C)C

{"bond": "C-F", "radicals_formed": "C[CH]CC(C)(C)C + [F]", "bond_dissociation_enthalpy_ev": 4.942}
{"bond": "C-H", "radicals_formed": "[CH2]C(F)CC(C)(C)C + [H]", "bond_dissociation_enthalpy_ev": 4.471}
{"bond": "C-H", "radicals_formed": "[CH2]C(C)(C)CC(C)F + [H]", "bond_dissociation_enthalpy_ev": 4.450}
{"bond": "C-H", "radicals_formed": "CC(F)[CH]C(C)(C)C + [H]", "bond_dissociation_enthalpy_ev": 4.318}
{"bond": "C-H", "radicals_formed": "C[C](F)CC(C)(C)C + [H]", "bond_dissociation_enthalpy_ev": 4.211}
{"bond": "C-C", "radicals_formed": "[CH3] + CC(C)(C)C[CH]F", "bond_dissociation_enthalpy_ev": 3.941}
{"bond": "C-C", "radicals_formed": "C[CH]F + [CH2]C(C)(C)C", "bond_dissociation_enthalpy_ev": 3.907}
{"bond": "C-C", "radicals_formed": "[CH2]C(C)F + C[C](C)C", "bond_dissociation_enthalpy_ev": 3.747}
{"bond": "C-C", "radicals_formed": "C[C](C)CC(C)F + [CH3]", "bond_dissociation_enthalpy_ev": 3.721}

## C=CSC(C=C)B(O)O

{"bond": "B-O", "radicals_formed": "C=CSC([B]O)C=C + [OH]", "bond_dissociation_enthalpy_ev": 6.523}
{"bond": "O-H", "radicals_formed": "C=CSC(C=C)B([O])O + [H]", "bond_dissociation_enthalpy_ev": 4.916}
{"bond": "C-H", "radicals_formed": "[CH]=CC(SC=C)B(O)O + [H]", "bond_dissociation_enthalpy_ev": 4.853}
{"bond": "C-H", "radicals_formed": "[CH]=CSC(C=C)B(O)O + [H]", "bond_dissociation_enthalpy_ev": 4.812}
{"bond": "C-H", "radicals_formed": "C=[C]C(SC=C)B(O)O + [H]", "bond_dissociation_enthalpy_ev": 4.635}
{"bond": "C-H", "radicals_formed": "C=[C]SC(C=C)B(O)O + [H]", "bond_dissociation_enthalpy_ev": 4.502}
{"bond": "C-C", "radicals_formed": "C=CS[CH]B(O)O + [CH]=C", "bond_dissociation_enthalpy_ev": 3.735}
{"bond": "C-B", "radicals_formed": "C=C[CH]SC=C + O[B]O", "bond_dissociation_enthalpy_ev": 3.697}
{"bond": "C-S", "radicals_formed": "[CH]=C + C=CC([S])B(O)O", "bond_dissociation_enthalpy_ev": 3.683}
{"bond": "C-H", "radicals_formed": "C=CS[C](C=C)B(O)O + [H]", "bond_dissociation_enthalpy_ev": 3.343}
{"bond": "C-S", "radicals_formed": "C=C[S] + C=C[CH]B(O)O", "bond_dissociation_enthalpy_ev": 2.186}

## COCN=CC[N+](=O)[O-]

{"bond": "C-H", "radicals_formed": "COCN=[C]C[N+](=O)[O-] + [H]", "bond_dissociation_enthalpy_ev": 4.325}
{"bond": "C-H", "radicals_formed": "[CH2]OCN=CC[N+](=O)[O-] + [H]", "bond_dissociation_enthalpy_ev": 4.211}
{"bond": "C-C", "radicals_formed": "[CH]=NCOC + [CH2][N+](=O)[O-]", "bond_dissociation_enthalpy_ev": 3.863}
{"bond": "C-H", "radicals_formed": "COCN=C[CH][N+](=O)[O-] + [H]", "bond_dissociation_enthalpy_ev": 3.823}
{"bond": "C-O", "radicals_formed": "[CH3] + [O]CN=CC[N+](=O)[O-]", "bond_dissociation_enthalpy_ev": 3.613}
{"bond": "C-H", "radicals_formed": "CO[CH]N=CC[N+](=O)[O-] + [H]", "bond_dissociation_enthalpy_ev": 3.443}
{"bond": "C-N", "radicals_formed": "[CH2]OC + [N]=CC[N+](=O)[O-]", "bond_dissociation_enthalpy_ev": 3.329}
{"bond": "C-O", "radicals_formed": "C[O] + [CH2]N=CC[N+](=O)[O-]", "bond_dissociation_enthalpy_ev": 3.299}
{"bond": "C-N", "radicals_formed": "[CH2]C=NCOC + O=[N+][O-]", "bond_dissociation_enthalpy_ev": 2.085}

## C#CCC(N)=O

{"bond": "C-H", "radicals_formed": "[C]#CCC(N)=O + [H]", "bond_dissociation_enthalpy_ev": 5.794}
{"bond": "C-C", "radicals_formed": "[C]#C + [CH2]C(N)=O", "bond_dissociation_enthalpy_ev": 5.294}
{"bond": "N-H", "radicals_formed": "C#CCC([NH])=O + [H]", "bond_dissociation_enthalpy_ev": 4.971}
{"bond": "C-N", "radicals_formed": "C#CC[C]=O + [NH2]", "bond_dissociation_enthalpy_ev": 4.399}
{"bond": "C-H", "radicals_formed": "C#C[CH]C(N)=O + [H]", "bond_dissociation_enthalpy_ev": 3.761}
{"bond": "C-C", "radicals_formed": "C#C[CH2] + N[C]=O", "bond_dissociation_enthalpy_ev": 3.320}

## CP(C)C[N+](=O)[O-]

{"bond": "C-H", "radicals_formed": "[CH2]P(C)C[N+](=O)[O-] + [H]", "bond_dissociation_enthalpy_ev": 4.277}
{"bond": "C-H", "radicals_formed": "CP(C)[CH][N+](=O)[O-] + [H]", "bond_dissociation_enthalpy_ev": 4.083}
{"bond": "C-P", "radicals_formed": "[CH3] + C[P]C[N+](=O)[O-]", "bond_dissociation_enthalpy_ev": 3.328}
{"bond": "C-P", "radicals_formed": "C[P]C + [CH2][N+](=O)[O-]", "bond_dissociation_enthalpy_ev": 3.241}
{"bond": "C-N", "radicals_formed": "[CH2]P(C)C + O=[N+][O-]", "bond_dissociation_enthalpy_ev": 2.490}